Reaction thermochemistry, computed (gas phase, 298.15 K, from a machine-learned potential, ±3 kJ/mol):

reaction: type; reaction enthalpy (kJ/mol)
CC(=S)c1ccc(N)cc1 + nitric acid, O[N+](=O)[O-] -> CC(=S)c1ccc(N)cc1[N+](=O)[O-] + water, O: nitration of the aromatic ring with nitric acid; -98.1
CC(=S)c1ccco1 + nitric acid, O[N+](=O)[O-] -> CC(=S)c1cc([N+](=O)[O-])co1 + water, O: nitration of the aromatic ring with nitric acid; -106.4
CC(C)(C)C(=S)CCC(=O)O -> CCC(=S)C(C)(C)C + carbon dioxide, O=C=O: loss of carbon dioxide; -20.2
CC(C)(C)C(=S)CCN + methane, C -> CC(=S)C(C)(C)C + ethylamine, CCN: exchange of groups with methane; 14.6
CC(C)(C)C(=S)COC(F)(F)F + methane, C -> CC(C)(C)C=S + CCOC(F)(F)F: exchange of groups with methane; 2.1
CC(C)(C)CC(N)=S + chlorine, ClCl -> CC(C)(C)C(Cl)C(N)=S + hydrogen chloride, Cl: chlorination of a saturated carbon; -123.1
CC(C)=S + methane, C -> ethane, CC + CC=S: exchange of groups with methane; 33.4
CC(C)C(=S)CC(=O)O -> CC(=S)C(C)C + carbon dioxide, O=C=O: loss of carbon dioxide; -36.3